Computed isomers (isolated molecules, 298.15 K)

C14H10O (±3 kJ/mol)

isomer: ΔH relative to the lowest isomer listed (kJ/mol)
c1ccc(-c2ccc3ccoc3c2)cc1: 0
c1coc(-c2cccc3ccccc23)c1 (1-(2-furyl)naphthalene): 15
C#Cc1cccc2ccc(C(C)=O)cc12: 102
C#Cc1ccc2cccc(C(C)=O)c2c1: 120
C#Cc1ccc(Oc2ccccc2)cc1: 179
C#Cc1cccc(Oc2ccccc2)c1: 180

C7H12N2O3 (±0.9 kJ/mol)

CN(C)[C@@H]1C[C@@H](C(N)=O)OC1=O: 0
CN(C)[C@@H]1C[C@H](C(N)=O)OC1=O: 0

C15H30BrN3O4 (±1.4 kJ/mol)

CCO[C@@H]1CC[C@@](Br)(N(C)C)[C@](C)(C(=O)O)[C@@H](N(C)CNO)C1: 0
CCO[C@@H]1CC[C@@](Br)(N(C)C)[C@@](C)(C(=O)O)[C@H](N(C)CNO)C1: 0
CCO[C@@H]1CC[C@@](Br)(N(C)C)[C@@](C)(C(=O)O)[C@@H](N(C)CNO)C1: 7
CCO[C@@H]1CC[C@@](Br)(N(C)C)[C@](C)(C(=O)O)[C@H](N(C)CNO)C1: 18